Geometry, calculated (gas phase, Å, at the energy minimum):

36
C11H20ClN3O
H 0.97 3.71 1.15
C 1.18 2.64 1.22
N 2.58 2.46 -0.86
H 1.17 0.13 0.30
C -0.80 -2.10 1.85
H -0.10 0.57 -1.70
H -2.16 1.95 -1.07
O 4.49 1.83 0.08
H -3.06 -1.99 0.39
H 1.23 -2.10 0.01
H -2.21 -3.49 0.02
H -2.36 -2.24 -1.21
H -1.14 -0.78 -1.99
Cl 4.66 2.02 -2.48
H 1.30 2.40 2.28
H -2.23 1.33 -2.73
C 2.47 2.37 0.52
H 0.29 0.22 1.83
C 3.82 2.12 -1.03
C 0.27 -2.47 -0.36
H 0.24 -2.32 -1.44
H 0.18 -1.85 2.26
H 0.25 -3.55 -0.18
C 0.23 0.46 0.77
H -1.56 -1.55 2.41
H -3.15 0.55 -1.45
C -1.04 0.11 -1.38
C -0.94 -0.27 0.11
C -2.21 1.04 -1.68
H -0.05 2.18 -0.30
N 0.05 1.91 0.68
C -2.21 -2.41 -0.15
N 3.56 1.99 1.13
H -1.84 0.09 0.61
H -0.96 -3.17 2.03
C -0.90 -1.80 0.36
SMILES: CC[C@H](CNCc1noc(Cl)n1)C(C)(C)C

21
C7H11O2P
C -0.25 -0.42 -0.65
C -1.36 0.57 -0.52
C 2.30 -0.47 0.63
H 2.73 -0.75 -0.33
C -0.94 1.88 0.13
H 2.30 0.61 0.73
H 1.45 -3.32 1.12
H -2.78 2.90 -0.34
H -0.11 -3.35 0.30
H -2.59 2.44 1.35
C 0.85 -2.84 0.35
P 0.59 -1.09 0.83
H 2.92 -0.90 1.42
H -1.79 0.82 -1.49
C 0.25 -0.82 -1.80
C -2.06 2.83 0.48
O 0.75 -1.25 -2.76
H -2.18 0.16 0.08
H -1.66 3.81 0.71
H 1.36 -2.95 -0.60
O 0.22 2.14 0.37
SMILES: CC(=O)CC(=C=O)P(C)C

16
C4H7NO2S2
H 2.09 0.17 -2.04
O -1.92 -1.58 0.35
H -2.87 0.99 -0.21
N 1.80 -2.54 -0.84
H -1.33 1.78 -0.62
C 1.20 -1.70 -0.33
H 2.22 0.61 0.56
C -1.80 1.00 -0.03
O 0.21 -0.79 1.63
S -1.23 -0.61 -0.56
H 0.72 1.52 0.62
H -0.58 -1.36 1.66
S 1.39 1.24 -1.62
C 0.46 -0.57 0.29
C 1.24 0.72 0.10
H -1.61 1.12 1.04
SMILES: C[S@](=O)[C@@](O)(C#N)CS

22
C8H8N2O4
N 1.29 0.68 -2.13
H -1.10 0.76 1.39
C -1.72 -1.01 -0.88
H 3.23 3.51 1.51
C 1.45 1.40 -0.04
C -0.45 -0.04 1.03
C 0.41 0.06 -1.39
H -2.32 -0.10 -0.97
C -1.46 -2.25 1.22
H 0.10 -0.42 1.89
H -0.09 -1.93 -1.94
N -1.23 -1.14 0.47
C 0.46 0.48 -0.03
C -0.57 -0.96 -1.89
O 1.97 1.54 -1.27
H -2.05 -3.00 0.67
C 1.97 2.22 1.07
O 1.50 2.15 2.18
H -0.92 -0.69 -2.88
O 2.97 3.02 0.71
H -2.38 -1.85 -1.09
O -1.08 -2.41 2.36
SMILES: O=CN1CCc2noc(C(=O)O)c2C1

22
C9H8BrNO3
C -1.11 0.75 1.42
Br 0.02 -1.03 3.34
C -1.48 2.17 1.01
C 0.74 0.70 -0.29
N 1.65 -1.73 -2.96
H -0.82 1.30 3.49
O -1.08 3.16 1.57
C -0.30 0.77 2.69
H -0.51 -2.66 -1.74
C 0.94 -1.10 -1.84
C -0.18 -1.73 -1.32
O 2.64 -1.17 -3.39
O 1.19 -2.78 -3.39
C -0.40 0.09 0.26
H -2.05 0.22 1.59
C -0.85 -1.12 -0.26
H 2.29 0.55 -1.78
H -1.72 -1.59 0.16
H -2.15 2.24 0.14
C 1.42 0.10 -1.34
H 0.68 1.23 2.54
H 1.09 1.64 0.11
SMILES: O=C[C@H](CBr)c1ccc([N+](=O)[O-])cc1

26
C13H11NO
C -0.87 0.96 1.14
C -0.26 -0.16 1.65
C 2.32 -2.37 -1.13
O 0.04 -1.47 4.98
H 0.85 -1.94 1.18
C -1.45 2.41 -0.77
H 0.45 0.05 -3.18
H 0.50 -2.27 5.24
H -0.65 2.06 -4.03
C -0.83 1.25 -0.25
C -0.09 0.69 -2.50
C -0.14 0.37 -1.12
C 0.48 -0.80 -0.58
H 0.74 -1.95 -2.43
H -0.87 0.28 3.72
N 0.24 -1.44 3.59
C -0.70 1.83 -2.98
C -0.33 -0.42 3.08
C 0.41 -1.05 0.77
C 1.19 -1.75 -1.46
C -1.39 2.69 -2.11
H 2.82 -2.18 -0.19
H -1.40 1.64 1.80
H 2.79 -3.08 -1.81
H -1.97 3.07 -0.09
H -1.87 3.58 -2.50
SMILES: C=Cc1cc(/C=N/O)cc2ccccc12